**Geometry and vibrations of C=C(C)CC(=O)C(=O)CCF, C8H11FO2 (calculated, gas phase, Å, at the energy minimum)**

Vibrational wavenumbers, cm⁻¹: 26, 49, 61, 76, 106, 125, 138, 202, 263, 289, 362, 383, 412, 424, 487, 550, 580, 678, 734, 794, 818, 857, 929, 935, 988, 994, 1052, 1066, 1079, 1081, 1105, 1167, 1226, 1251, 1304, 1310, 1315, 1368, 1418, 1439, 1452, 1463, 1474, 1489, 1503, 1526, 1701, 1759, 1763, 3032, 3060, 3077, 3080, 3093, 3098, 3132, 3137, 3146, 3149, 3238
Zero-point energy: 465 kJ/mol
Entropy at 298.15 K (vibrations below 60 cm^-1 counted as 60): 467.1 J/(mol K)
Rotational constants (GHz): 2.068, 0.520, 0.484

22
C=C(C)CC(=O)C(=O)CCF
C -2.341 -0.813 -0.574
C -1.209 -1.345 -1.040
C -0.846 -2.788 -0.869
C -0.176 -0.485 -1.739
C 0.864 -0.121 -0.713
O 1.858 -0.773 -0.486
C 0.592 1.141 0.126
O -0.274 1.918 -0.211
C 1.467 1.341 1.329
C 1.105 2.602 2.074
F 1.952 2.734 3.165
H -3.066 -1.421 -0.052
H -2.563 0.237 -0.708
H -1.594 -3.314 -0.280
H 0.124 -2.889 -0.381
H -0.762 -3.275 -1.842
H -0.636 0.418 -2.130
H 0.315 -1.042 -2.535
H 1.377 0.464 1.974
H 2.508 1.361 1.003
H 0.083 2.567 2.444
H 1.223 3.483 1.447